Conformers of C=CCS/C=C/c1cccs1 (computed, isolated molecules, atoms numbered as in the SMILES, hydrogens last, machine-learned potential, ±0.1 kcal/mol):

conformer	shape	energy above the lowest (kcal/mol)
1	C1-C2-C3-S4 -116°; C2-C3-S4-C5 64°; C3-S4-C5-C6 -179°; C5-C6-C7-C8 -179°	0.00
2	C1-C2-C3-S4 -114°; C2-C3-S4-C5 64°; C3-S4-C5-C6 149°; C5-C6-C7-C8 -16°	0.57
3	C1-C2-C3-S4 -118°; C2-C3-S4-C5 -71°; C3-S4-C5-C6 142°; C5-C6-C7-C8 175°	0.76
4	C1-C2-C3-S4 -114°; C2-C3-S4-C5 65°; C3-S4-C5-C6 -145°; C5-C6-C7-C8 17°	0.98
5	C1-C2-C3-S4 2°; C2-C3-S4-C5 71°; C3-S4-C5-C6 178°; C5-C6-C7-C8 179°	1.11